Conformers of CC(=O)N[C@@H]1CC[C@@H]([C@@H](O)c2nnno2)CCN[C@H]1S, computed (gas phase, atoms numbered as in the SMILES, hydrogens last, ±0.1 kcal/mol):

conformer: shape, ΔE (kcal/mol)
1: C1-C2-N4-C5 173°; C2-N4-C5-C6 70°; C7-C8-C9-O10 61°; C8-C9-O10-H32 2°; C8-C9-C11-N12 78°; hydrogen bond O10-H···N18 2.01 Å, 0.00
2: C1-C2-N4-C5 178°; C2-N4-C5-C6 -127°; C7-C8-C9-O10 64°; C8-C9-O10-H32 119°; C8-C9-C11-N12 -121°; hydrogen bond O10-H···N12 2.17 Å, 0.43
3: C1-C2-N4-C5 -174°; C2-N4-C5-C6 -128°; C7-C8-C9-O10 178°; C8-C9-O10-H32 62°; C8-C9-C11-N12 -57°, 0.89
4: C1-C2-N4-C5 -179°; C2-N4-C5-C6 -133°; C7-C8-C9-O10 -171°; C8-C9-O10-H32 -169°; C8-C9-C11-N12 126°, 1.06
5: C1-C2-N4-C5 -176°; C2-N4-C5-C6 -78°; C7-C8-C9-O10 -177°; C8-C9-O10-H32 -174°; C8-C9-C11-N12 130°, 1.31